Conformers (computed, isolated molecules, atoms numbered as in the SMILES, hydrogens last, machine-learned potential, ±0.1 kcal/mol):

ON[C@H](Nc1ccc(Br)cc1Br)C(F)F:

conformer: shape | energy above the lowest (kcal/mol)
1: H16-O1-N2-C3 -109°; O1-N2-C3-N4 70°; N2-C3-N4-C5 81°; C3-N4-C5-C6 -24°; N2-C3-C13-F14 -60° | 0.00
2: H16-O1-N2-C3 -121°; O1-N2-C3-N4 66°; N2-C3-N4-C5 74°; C3-N4-C5-C6 53°; N2-C3-C13-F14 -50° | 0.27
3: H16-O1-N2-C3 -133°; O1-N2-C3-N4 -158°; N2-C3-N4-C5 73°; C3-N4-C5-C6 15°; N2-C3-C13-F14 76° | 0.45
4: H16-O1-N2-C3 -123°; O1-N2-C3-N4 61°; N2-C3-N4-C5 63°; C3-N4-C5-C6 17°; N2-C3-C13-F14 -45° | 1.13
5: H16-O1-N2-C3 110°; O1-N2-C3-N4 43°; N2-C3-N4-C5 150°; C3-N4-C5-C6 -5°; N2-C3-C13-F14 -174° | 2.00

CC/C=C/c1cccc(CC)c1:

1: C1-C2-C3-C4 -119°; C3-C4-C5-C6 -170°; C8-C9-C10-C11 -82° | 0.00
2: C1-C2-C3-C4 -118°; C3-C4-C5-C6 -7°; C8-C9-C10-C11 -93° | 0.01
3: C1-C2-C3-C4 119°; C3-C4-C5-C6 -10°; C8-C9-C10-C11 -94° | 0.02
4: C1-C2-C3-C4 -119°; C3-C4-C5-C6 169°; C8-C9-C10-C11 -93° | 0.02
5: C1-C2-C3-C4 0°; C3-C4-C5-C6 -163°; C8-C9-C10-C11 -98° | 0.26

CC/C=C\c1cccc(CC)c1:

1: C1-C2-C3-C4 -111°; C3-C4-C5-C6 -139°; C8-C9-C10-C11 103° | 0.00
2: C1-C2-C3-C4 -136°; C3-C4-C5-C6 141°; C8-C9-C10-C11 -103° | 0.08
3: C1-C2-C3-C4 -112°; C3-C4-C5-C6 -139°; C8-C9-C10-C11 -83° | 0.10
4: C1-C2-C3-C4 -111°; C3-C4-C5-C6 42°; C8-C9-C10-C11 -86° | 0.14
5: C1-C2-C3-C4 110°; C3-C4-C5-C6 -41°; C8-C9-C10-C11 -90° | 0.18

NC(=O)c1nccc2c1ccn2C(F)F:

1: H16-N1-C2-O3 -1°; N1-C2-C4-N5 0°; C11-N12-C13-F14 -121° | 0.00
2: H16-N1-C2-O3 1°; N1-C2-C4-N5 0°; C11-N12-C13-F14 46° | 0.45